**Calculated geometry and vibrations (isolated molecules, Å, at the energy minimum)**

C=C(C)C/N=C\C(F)F, C6H9F2N:

18
C6H9F2N
C 0.5179 1.0995 -1.6635
C -0.4973 0.4621 -1.0776
C -1.4558 -0.4095 -1.8293
C -0.7345 0.6066 0.4027
N -0.7675 -0.7156 1.0317
C 0.2525 -1.1226 1.6624
C 1.5597 -0.3824 1.8353
F 2.5048 -1.2687 2.2314
F 1.4467 0.5565 2.8135
H 1.1906 1.7299 -1.0973
H 0.6901 1.0172 -2.7277
H -1.2081 -0.4397 -2.8877
H -2.4752 -0.0362 -1.7185
H -1.4470 -1.4235 -1.4315
H 0.0037 1.2821 0.8384
H -1.7202 1.0449 0.5683
H 0.2282 -2.1084 2.1197
H 1.9116 0.1079 0.9297

Vibrational wavenumbers, cm⁻¹: 19, 49, 64, 158, 178, 219, 298, 402, 404, 423, 472, 543, 614, 634, 721, 840, 906, 921, 974, 987, 1008, 1058, 1074, 1090, 1134, 1150, 1252, 1314, 1351, 1354, 1393, 1418, 1425, 1455, 1484, 1502, 1525, 1706, 1722, 3038, 3040, 3084, 3105, 3112, 3132, 3136, 3141, 3230
Zero-point energy: 378.4 kJ/mol
Entropy at 298.15 K (vibrations below 60 cm^-1 counted as 60): 410.3 J/(mol K)
Rotational constants (GHz): 2.969, 0.837, 0.795

C[C@@]1(N)C[C@@H](C(=O)C(=O)N[C@@H]2NCCS2)[C@@H](C=O)O1, C11H17N3O4S:

36
C11H17N3O4S
C 3.6744 -2.9992 0.8721
C 2.8817 -1.7786 1.2899
N 3.3804 -1.1224 2.4939
C 2.7060 -0.7270 0.2033
C 1.4437 -0.0170 0.6661
C 0.7473 0.7731 -0.4098
O 1.1944 0.9399 -1.5207
C -0.5489 1.4625 0.0256
O -0.9545 1.3734 1.1781
N -1.1641 2.1233 -0.9615
C -2.4790 2.7325 -0.7549
N -3.5090 1.7994 -0.3777
C -3.8887 1.0419 -1.5630
C -4.2647 2.1096 -2.5777
S -3.0421 3.4411 -2.3285
C 0.6332 -1.1521 1.3184
C -0.4340 -1.7656 0.4393
O -0.9188 -1.2296 -0.5287
O 1.5550 -2.2178 1.5703
H 4.7056 -2.7183 0.6606
H 3.6729 -3.7338 1.6764
H 3.2433 -3.4537 -0.0178
H 4.3287 -0.7978 2.3487
H 3.4039 -1.7927 3.2528
H 2.5444 -1.2040 -0.7633
H 3.5600 -0.0582 0.1208
H 1.6811 0.6936 1.4588
H -0.7581 2.0756 -1.8831
H -2.3847 3.5041 0.0049
H -3.1744 1.2184 0.3823
H -4.7367 0.4002 -1.3311
H -3.0739 0.4204 -1.9521
H -4.2027 1.7540 -3.6025
H -5.2564 2.5070 -2.3793
H 0.1689 -0.8204 2.2482
H -0.7341 -2.7819 0.7411

Vibrational wavenumbers, cm⁻¹: 21, 29, 45, 54, 65, 83, 114, 127, 141, 145, 181, 201, 233, 246, 262, 278, 296, 312, 332, 340, 394, 447, 467, 478, 515, 528, 533, 588, 603, 642, 651, 693, 707, 713, 752, 794, 815, 845, 866, 880, 916, 920, 938, 951, 956, 985, 996, 1026, 1037, 1043, 1050, 1073, 1094, 1113, 1139, 1148, 1178, 1183, 1196, 1208, 1238, 1251, 1261, 1283, 1298, 1308, 1317, 1355, 1367, 1369, 1387, 1390, 1406, 1417, 1444, 1489, 1489, 1493, 1502, 1520, 1536, 1643, 1727, 1768, 1780, 2972, 3000, 3042, 3068, 3072, 3082, 3083, 3104, 3111, 3124, 3129, 3134, 3147, 3492, 3524, 3582, 3602
Zero-point energy: 764.8 kJ/mol
Entropy at 298.15 K (vibrations below 60 cm^-1 counted as 60): 592.7 J/(mol K)
Rotational constants (GHz): 0.996, 0.162, 0.156

C[C@@]1(N)C[C@@H](C(=O)C(=O)N[C@H]2NCCS2)[C@@H](C=O)O1, C11H17N3O4S:

36
C11H17N3O4S
C 1.1193 3.8869 -3.1899
C 0.1770 2.7618 -2.8271
N -0.7281 2.5331 -3.9241
C 0.8686 1.4611 -2.4327
C -0.1018 0.8468 -1.4366
C 0.5024 -0.2359 -0.5780
O 1.5911 -0.7205 -0.7796
C -0.4110 -0.7934 0.5188
O -1.5539 -0.3931 0.6501
N 0.1915 -1.7404 1.2645
C -0.4352 -2.3372 2.3996
N -0.8763 -3.6883 2.1435
C -0.9832 -4.3610 3.4272
C 0.2994 -4.1017 4.2304
S 0.7526 -2.3917 3.8341
C -0.6367 2.0851 -0.7053
C 0.1784 2.4518 0.5173
O 0.8676 1.6702 1.1276
O -0.5267 3.1695 -1.6200
H 1.7933 4.0940 -2.3621
H 1.6971 3.6159 -4.0707
H 0.5523 4.7913 -3.4083
H -1.3894 1.7998 -3.7034
H -1.2643 3.3719 -4.1051
H 1.8134 1.6729 -1.9316
H 1.0680 0.8314 -3.2942
H -0.9488 0.3746 -1.9431
H 1.1675 -1.9144 1.0758
H -1.2870 -1.7209 2.6750
H -0.1759 -4.1493 1.5725
H -1.1594 -5.4238 3.2751
H -1.8368 -3.9436 3.9616
H 0.1386 -4.1974 5.3015
H 1.0971 -4.7773 3.9269
H -1.6748 1.9587 -0.3956
H 0.1140 3.5132 0.8059

Vibrational wavenumbers, cm⁻¹: 19, 26, 41, 49, 66, 70, 81, 116, 124, 152, 178, 192, 234, 256, 276, 277, 297, 307, 337, 358, 397, 454, 458, 468, 486, 508, 537, 563, 598, 620, 645, 676, 683, 719, 744, 791, 829, 840, 850, 853, 885, 897, 936, 948, 974, 978, 987, 1003, 1038, 1059, 1071, 1081, 1099, 1124, 1134, 1144, 1181, 1194, 1201, 1224, 1243, 1262, 1275, 1286, 1302, 1314, 1317, 1355, 1369, 1377, 1397, 1398, 1406, 1433, 1483, 1494, 1496, 1498, 1499, 1504, 1559, 1670, 1752, 1769, 1778, 2973, 3042, 3050, 3061, 3066, 3074, 3075, 3117, 3119, 3130, 3132, 3145, 3150, 3499, 3504, 3588, 3589
Zero-point energy: 764.9 kJ/mol
Entropy at 298.15 K (vibrations below 60 cm^-1 counted as 60): 599.7 J/(mol K)
Rotational constants (GHz): 1.063, 0.144, 0.140

C=C[C@@H](F)O/C=C/NC(C)=O, C7H10FNO2:

21
C7H10FNO2
C 1.7731 1.7511 3.6785
C 0.8975 2.1955 2.7827
C 0.3199 1.3081 1.7392
F -1.0422 1.1739 1.9582
O 0.5219 1.8945 0.5012
C 0.3054 1.1082 -0.6017
C -0.3253 -0.0666 -0.6248
N -0.4657 -0.8032 -1.8062
C -1.0626 -2.0345 -1.8227
C -1.1733 -2.6755 -3.1826
O -1.4864 -2.5636 -0.8142
H 2.1008 0.7204 3.6765
H 2.1835 2.4020 4.4356
H 0.5559 3.2218 2.7701
H 0.7407 0.2999 1.7619
H 0.7169 1.5705 -1.4872
H -0.7841 -0.5312 0.2327
H -0.1174 -0.4235 -2.6674
H -0.5645 -2.1841 -3.9388
H -0.8786 -3.7175 -3.0973
H -2.2158 -2.6461 -3.4938

Vibrational wavenumbers, cm⁻¹: 35, 45, 56, 74, 90, 109, 167, 201, 268, 327, 354, 363, 415, 459, 462, 601, 608, 625, 683, 708, 817, 930, 949, 963, 964, 1009, 1009, 1028, 1058, 1079, 1196, 1211, 1220, 1277, 1310, 1315, 1353, 1373, 1381, 1407, 1478, 1482, 1496, 1537, 1707, 1736, 1759, 3057, 3059, 3137, 3152, 3156, 3192, 3204, 3246, 3248, 3654
Zero-point energy: 435.5 kJ/mol
Entropy at 298.15 K (vibrations below 60 cm^-1 counted as 60): 468.0 J/(mol K)
Rotational constants (GHz): 2.938, 0.413, 0.391

CC(=O)C1(C(=O)N[C@@]23CCCC[C@@H]2CCN[C@H](C)C3)CC1, C17H28N2O2:

49
C17H28N2O2
C 2.0813 4.0567 2.2628
C 1.4978 2.8497 1.5659
O 2.2488 1.9415 1.2481
C 0.0390 2.8278 1.2668
C -0.6090 1.7788 0.3773
O -1.8034 1.8853 0.1168
N 0.1865 0.7858 -0.0478
C -0.2156 -0.3291 -0.9198
C -0.6850 0.2472 -2.2680
C -0.8730 -0.8121 -3.3490
C 0.4002 -1.6242 -3.5479
C 0.8636 -2.2285 -2.2285
C 1.0683 -1.1543 -1.1613
C 1.7130 -1.7155 0.1124
C 1.1621 -3.0351 0.6430
N -0.2968 -3.1107 0.6642
C -1.0275 -1.8895 1.0103
C -2.3208 -2.2862 1.7045
C -1.3595 -1.1067 -0.2580
C -0.6966 4.1629 1.2510
C -0.8870 3.2678 2.4086
H 1.4203 4.4952 3.0055
H 3.0190 3.7620 2.7229
H 2.2889 4.8188 1.5106
H 1.1519 0.8602 0.2444
H -1.6030 0.8112 -2.1070
H 0.0777 0.9589 -2.6000
H -1.6940 -1.4817 -3.0836
H -1.1619 -0.3230 -4.2808
H 1.1855 -0.9697 -3.9395
H 0.2417 -2.4095 -4.2886
H 1.8067 -2.7631 -2.3697
H 0.1340 -2.9585 -1.8717
H 1.7835 -0.4302 -1.5747
H 1.6809 -0.9678 0.9059
H 2.7739 -1.8803 -0.0899
H 1.5972 -3.1835 1.6401
H 1.5219 -3.8544 0.0167
H -0.5731 -3.8538 1.2905
H -0.4525 -1.2525 1.6970
H -2.9113 -1.4060 1.9525
H -2.1191 -2.8347 2.6259
H -2.9151 -2.9231 1.0474
H -2.1419 -0.3785 -0.0437
H -1.7646 -1.8273 -0.9696
H -0.1022 5.0542 1.3715
H -1.4983 4.2038 0.5312
H -1.8091 2.7102 2.4536
H -0.4235 3.5117 3.3518

Vibrational wavenumbers, cm⁻¹: 24, 34, 69, 76, 77, 99, 139, 155, 160, 172, 196, 220, 236, 248, 254, 280, 290, 307, 323, 339, 348, 366, 382, 404, 419, 432, 442, 480, 490, 515, 548, 592, 596, 612, 634, 703, 707, 738, 770, 793, 812, 826, 834, 856, 858, 874, 881, 910, 924, 943, 949, 967, 972, 982, 989, 1016, 1019, 1035, 1055, 1058, 1068, 1076, 1097, 1104, 1107, 1118, 1135, 1147, 1158, 1177, 1183, 1193, 1215, 1216, 1245, 1255, 1268, 1282, 1288, 1302, 1316, 1330, 1336, 1348, 1365, 1369, 1371, 1376, 1380, 1390, 1394, 1404, 1410, 1411, 1418, 1426, 1452, 1478, 1483, 1485, 1491, 1493, 1496, 1498, 1502, 1503, 1506, 1513, 1518, 1528, 1595, 1699, 1736, 2964, 2966, 2976, 3014, 3019, 3027, 3028, 3035, 3041, 3042, 3053, 3058, 3070, 3077, 3083, 3085, 3100, 3102, 3109, 3123, 3131, 3157, 3164, 3168, 3253, 3266, 3510, 3537
Zero-point energy: 1149.9 kJ/mol
Entropy at 298.15 K (vibrations below 60 cm^-1 counted as 60): 604.9 J/(mol K)
Rotational constants (GHz): 0.464, 0.211, 0.203